Arch cut from silicon carbide, C9H32Si9, heated, 1.5 ps at each temperature, computed

temperature (K): 300, 700, 1100, 1600, 2200
bonds left from before heating: 100%, 100%, 100%, 100%, 100%
pieces: 1, 1, 1, 1, 1
outcome: holds its shape, holds its shape, holds its shape, holds its shape, bends but holds

Relaxed (Å):
Si (-6.74, 0.05, 6.49); C (-5.67, -1.09, 5.46); C (-5.67, 1.07, 7.63); Si (-4.51, -2.13, 6.50); Si (-4.51, 0.04, 8.67); C (-3.43, -1.01, 7.55); Si (-2.22, 0.00, 6.54); C (-1.12, -1.10, 5.51); C (-1.12, 1.03, 7.66); Si (0.04, -2.15, 6.53); Si (0.04, 0.01, 8.70); C (1.11, -1.04, 7.59); Si (2.32, -0.03, 6.58); C (3.42, -1.13, 5.54); C (3.42, 1.01, 7.68); Si (4.55, -2.22, 6.56); Si (4.55, -0.01, 8.77); C (5.58, -1.14, 7.70); H (-7.55, 0.92, 5.61); H (-7.67, -0.77, 7.30); H (-6.30, -1.74, 4.86); H (-5.07, -0.48, 4.77); H (-6.30, 1.68, 8.28); H (-5.07, 1.76, 7.02); H (-3.67, -3.00, 5.64); H (-5.31, -3.01, 7.38); H (-3.68, 0.90, 9.54); H (-5.31, -0.84, 9.55); H (-2.83, -1.66, 8.21); H (-3.00, 0.90, 5.65); H (-1.73, -1.75, 4.87); H (-0.52, -0.47, 4.85); H (-1.73, 1.67, 8.30); H (-0.52, 1.70, 7.02); H (0.87, -3.02, 5.67); H (-0.76, -3.05, 7.41); H (0.87, 0.87, 9.57); H (-0.76, -0.87, 9.59); H (1.71, -1.69, 8.24); H (1.54, 0.86, 5.68); H (2.82, -1.75, 4.87); H (4.05, -0.49, 4.91); H (2.81, 1.68, 8.30); H (4.04, 1.64, 7.04); H (5.42, -3.04, 5.69); H (3.73, -3.15, 7.38); H (5.42, 0.87, 9.59); H (3.73, -0.82, 9.70); H (6.22, -1.77, 8.32); H (6.24, -0.53, 7.08)

* * *

Bracelet cut from potassium bromide, K33Br33

Root-mean-square spreads of the atoms along three axes (Å): as cut 7.7 × 7.2 × 1.6, relaxed 6.1 × 3.9 × 2.2

Energy released: 29.5 eV, ±2%

* * *

Cup cut from different solids and heated, 1.5 ps at each temperature

| cut from | atoms | 300 K | 700 K | 1100 K | 1600 K | 2200 K |
| --- | --- | --- | --- | --- | --- | --- |
| silver | Ag68 | loses its shape without heat | loses its shape without heat | loses its shape without heat | loses its shape without heat | loses its shape without heat |
| germanium | Ge61H68 | holds its shape | holds its shape | holds its shape | holds its shape | holds its shape |
| calcium oxide | Ca33O33 | loses its shape without heat | loses its shape without heat | loses its shape without heat | loses its shape without heat | loses its shape without heat |
| potassium bromide | K34Br34 | bends but holds | bends but holds | bends but holds | loses its order and draws into a ball | loses its order |
| magnesium oxide | Mg27O27 | holds its shape | bends but holds | bends but holds | bends but holds | bends but holds |
| zinc oxide | Zn17O17 | loses its shape without heat | loses its shape without heat | loses its shape without heat | loses its shape without heat | loses its shape without heat |
| silicon | H82Si78 | holds its shape | holds its shape | holds its shape | holds its shape | holds its shape |
| copper | Cu56 | loses its shape without heat | loses its shape without heat | loses its shape without heat | loses its shape without heat | loses its shape without heat |
| zinc sulfide | Zn22S22 | bends but holds | bends but holds | bends but holds | bends but holds | loses its order and sheds a piece |
| silicon carbide | C35H76Si32 | holds its shape | holds its shape | holds its shape | holds its shape | holds its shape |
| germanium | Ge73H76 | holds its shape | holds its shape | holds its shape | holds its shape | breaks up |
| germanium | Ge68H78 | holds its shape | holds its shape | holds its shape | holds its shape | breaks up |
| germanium | Ge61H76 | holds its shape | holds its shape | holds its shape | holds its shape | holds its shape |
| silicon | H86Si82 | holds its shape | holds its shape | holds its shape | holds its shape | holds its shape |
| germanium | Ge63H64 | holds its shape | holds its shape | holds its shape | holds its shape | loses a piece |
| potassium bromide | K31Br31 | bends but holds | bends but holds | bends but holds | rearranges | loses its order |
| silver | Ag60 | bends but holds | bends but holds | bends but holds | loses its order and draws into a ball | loses its order and draws into a ball |
| zinc oxide | Zn21O21 | loses its shape without heat | loses its shape without heat | loses its shape without heat | loses its shape without heat | loses its shape without heat |
| zinc sulfide | Zn21S21 | bends but holds | bends but holds | bends but holds | rearranges | loses its order |
| zinc sulfide | Zn17S17 | bends but holds | bends but holds | bends but holds | bends but holds | loses its order |
| germanium | Ge54H58 | holds its shape | holds its shape | holds its shape | holds its shape | holds its shape |
| silicon | H68Si62 | holds its shape | holds its shape | holds its shape | holds its shape | holds its shape |
| germanium | Ge72H82 | holds its shape | holds its shape | holds its shape | holds its shape | rearranges |
| silicon carbide | C33H80Si34 | holds its shape | holds its shape | holds its shape | holds its shape | holds its shape |
| lithium fluoride | Li34F34 | loses its shape without heat | loses its shape without heat | loses its shape without heat | loses its shape without heat | loses its shape without heat |

* * *

Heart cut from potassium bromide, K16Br16, heated, 1.5 ps at each temperature

| temperature (K) | bonds left from before heating | pieces | outcome |
| --- | --- | --- | --- |
| 300 | 95% | 1 | bends but holds |
| 700 | 92% | 1 | bends but holds |
| 1100 | 82% | 1 | rearranges |
| 1600 | 67% | 1 | loses its order and draws into a ball |
| 2200 | 52% | 1 | loses its order and draws into a ball |

* * *

Six-legged bug cut from lithium fluoride, Li30F30

Root-mean-square spreads of the atoms along three axes (Å): as cut 3.6 × 3.4 × 1.7, relaxed 3.5 × 2.4 × 1.6

Energy released: 46.3 eV, ±2%

As cut (Å):
F -5.90 -3.92 -3.94
Li -5.87 -3.93 -1.99
F -5.85 -3.94 -0.01
Li -5.88 -2.03 0.03
Li -5.86 1.97 -3.90
F -5.86 1.99 -1.97
Li -5.86 1.98 0.02
F -5.88 1.97 1.98
F -5.90 3.94 -3.92
Li -5.87 3.95 -1.99
Li -3.94 -3.91 -0.02
F -3.92 -1.98 0.01
Li -3.90 -0.00 0.04
F -3.94 1.95 0.02
Li -3.90 1.94 1.94
Li -1.95 -5.91 -0.01
F -1.96 -3.89 0.02
F -1.98 -1.95 -1.96
Li -1.94 -1.95 -0.00
Li -1.97 0.05 -1.92
F -1.96 0.00 0.01
Li -1.98 0.01 1.92
Li -1.94 1.96 0.00
F -1.95 3.93 -0.02
F -1.97 5.86 -1.96
F 0.02 -7.83 -1.94
Li 0.00 -5.86 -1.95
F 0.02 -5.91 0.01
Li -0.04 -5.88 1.96
Li -0.01 -3.92 -0.01
Li -0.01 -1.96 -1.99
F -0.00 -1.97 -0.03
Li 0.01 -1.97 1.95
F 0.01 -0.01 -1.97
Li 0.02 -0.01 -0.00
F -0.03 0.02 1.95
F 0.01 1.96 -0.01
Li 0.00 3.92 0.03
F -0.03 3.97 1.93
F 0.02 5.91 -3.93
Li -0.02 5.90 -1.95
F -0.01 5.89 0.01
F 1.93 -3.95 -0.00
Li 1.96 -1.95 0.03
F 1.99 0.02 0.05
Li 1.95 2.01 0.00
F 1.96 1.95 1.96
F 3.91 -3.92 -1.97
Li 3.89 -3.93 0.04
F 3.94 -1.97 -0.01
Li 3.94 -0.00 -0.01
Li 3.89 1.93 -1.97
F 3.93 1.95 -0.02
Li 3.93 1.95 1.96
F 5.90 -3.91 -3.90
Li 5.91 -3.91 -1.92
Li 5.85 2.00 -3.91
F 5.87 2.01 -1.99
F 5.89 3.90 -3.89
Li 5.91 3.93 -1.91

Relaxed (Å):
F -7.15 -1.60 -0.72
Li -7.34 -3.22 -0.27
F -6.20 -4.37 0.20
Li -5.61 -0.91 -0.50
Li -1.36 2.68 -3.37
F -2.59 1.52 -2.88
Li -3.33 1.30 -1.28
F -4.75 0.67 -0.17
F 0.11 1.57 -3.18
Li 0.40 2.72 -1.71
Li -4.58 -3.81 0.13
F -4.17 -2.02 0.07
Li -3.44 -0.47 0.62
F -2.24 -0.23 -0.77
Li -4.08 1.81 1.06
Li -1.81 -5.71 -0.66
F -3.10 -4.46 -0.65
F -2.21 -2.67 -2.56
Li -2.45 -2.28 -0.75
Li -1.20 0.48 -2.33
F -0.82 -2.25 0.26
Li -1.62 0.39 2.96
Li -1.35 2.26 0.86
F -2.94 2.71 -0.02
F -0.94 3.89 -2.14
F -1.55 -5.68 -2.50
Li 0.11 -5.26 -2.05
F -0.12 -5.38 -0.26
Li 0.35 -3.67 -0.13
Li -2.72 -4.35 -2.44
Li -0.53 -2.36 -2.74
F 0.68 -3.54 -2.13
Li 0.47 -1.74 1.53
F 0.14 -0.85 -2.05
Li -0.42 -0.40 -0.27
F -0.23 -0.73 2.87
F -0.73 1.90 2.58
Li 0.36 3.34 2.11
F -3.12 0.61 2.01
F -0.25 1.51 -0.42
Li -1.75 4.08 -0.58
F -0.69 4.00 0.84
F 1.79 -2.65 0.31
Li 1.67 -2.10 -1.52
F 1.27 -0.19 0.80
Li 0.80 0.78 2.39
F 1.74 2.28 1.85
F 4.38 -0.37 0.34
Li 2.86 -1.14 0.45
F 2.77 -0.75 -1.85
Li 1.51 0.52 -2.40
Li 3.77 2.68 -1.96
F 2.15 2.11 -1.45
Li 1.66 1.54 0.23
F 4.94 1.35 -2.28
Li 4.40 -0.06 -1.35
Li 6.00 2.55 -3.00
F 4.68 4.01 -2.67
F 7.05 3.63 -3.88
Li 5.91 4.82 -3.57

* * *

Tree cut from silicon carbide, C10H24Si10, heated, 1.5 ps at each temperature

{"temperature (K)": "300", "bonds left from before heating": "100%", "pieces": "1", "outcome": "holds its shape"}
{"temperature (K)": "700", "bonds left from before heating": "100%", "pieces": "1", "outcome": "holds its shape"}
{"temperature (K)": "1100", "bonds left from before heating": "100%", "pieces": "1", "outcome": "holds its shape"}
{"temperature (K)": "1600", "bonds left from before heating": "100%", "pieces": "1", "outcome": "holds its shape"}
{"temperature (K)": "2200", "bonds left from before heating": "100%", "pieces": "1", "outcome": "holds its shape"}